**Reaction energies (computed, gas phase, 298.15 K, from a machine-learned potential, ±2 kJ/mol)**

{"reaction": "CC(=O)CC(C)=O + CO ⇌ COC(C)(O)CC(C)=O", "type": "addition of methanol to the carbonyl group", "delta_h_kj_per_mol": -50, "gibbs_energy_of_reaction_kj_per_mol": 7, "log10_k": -1.2}
{"reaction": "NC(O)CC(F)(F)F ⇌ NC(=O)CC(F)(F)F + [H][H]", "type": "loss of hydrogen from the alcohol", "delta_h_kj_per_mol": 13, "gibbs_energy_of_reaction_kj_per_mol": -24, "log10_k": 4.2}
{"reaction": "CCc1nn[nH]n1 + ClCl ⇌ ClCCc1nn[nH]n1 + Cl", "type": "chlorination of a saturated carbon", "delta_h_kj_per_mol": -116, "gibbs_energy_of_reaction_kj_per_mol": -114, "log10_k": 20.0}
{"reaction": "CCc1ccc(CC)s1 + ClCl ⇌ CCc1cc(Cl)c(CC)s1 + Cl", "type": "chlorination of the aromatic ring", "delta_h_kj_per_mol": -122, "gibbs_energy_of_reaction_kj_per_mol": -120, "log10_k": 21.0}
{"reaction": "N#CCC(=O)CN + C ⇌ CCC#N + NCC=O", "type": "exchange of groups with methane", "delta_h_kj_per_mol": 26, "gibbs_energy_of_reaction_kj_per_mol": 19, "log10_k": -3.3}
{"reaction": "COCC1=CC1 + BrBr ⇌ COCC1(Br)CC1Br", "type": "addition of bromine to the C=C bond", "delta_h_kj_per_mol": -205, "gibbs_energy_of_reaction_kj_per_mol": -155, "log10_k": 27.1}